# Calculated reaction enthalpies from bond strengths (isolated molecules, 298.15 K, bond dissociation enthalpies in kJ/mol, from a machine-learned potential, ±2 kJ/mol)

O=C(NCS)c1ccccc1 + methane, C → toluene, Cc1ccccc1 + O=CNCS; broken C-C in O=C(NCS)c1ccccc1 429, C-H in methane, C 438; formed C-C in toluene, Cc1ccccc1 431, C-H in O=CNCS 397; ΔH 867 - 828 = 39 kJ/mol